## Conformers (calculated, isolated molecules, atoms numbered as in the SMILES, hydrogens last, machine-learned potential, ±0.004 eV)

### O=C(O)[C@H]1CCC[C@@H]([N+](=O)[O-])N1

conformer: shape, relative energy (eV)
1: O1-C2-O3-H13 1°; O1-C2-C4-C5 -94°; C7-C8-N9-O10 88°; C2 on C4 equatorial; N9 on C8 equatorial, 0.000
2: O1-C2-O3-H13 -178°; O1-C2-C4-C5 28°; C7-C8-N9-O10 -92°; C2 on C4 equatorial; N9 on C8 equatorial; hydrogen bond O3-H···N12 2.02 Å, 0.033
3: O1-C2-O3-H13 1°; O1-C2-C4-C5 89°; C7-C8-N9-O10 -91°; C2 on C4 equatorial; N9 on C8 equatorial, 0.037
4: O1-C2-O3-H13 180°; O1-C2-C4-C5 82°; C7-C8-N9-O10 164°; C2 on C4 equatorial; N9 on C8 equatorial; hydrogen bond O3-H···N12 2.02 Å, 0.045

### O=C[C@H]1CCC[C@H](Br)N1

1: O1-C2-C3-C4 -135°; C2 on C3 equatorial; Br8 on C7 axial, 0.000
2: O1-C2-C3-C4 29°; C2 on C3 equatorial; Br8 on C7 axial, 0.087
3: O1-C2-C3-C4 107°, 0.334

### O=C[C@H]1CCC[C@@H](Br)N1

1: O1-C2-C3-C4 169°; C2 on C3 axial; Br8 on C7 axial, 0.000
2: O1-C2-C3-C4 -120°, 0.058
3: O1-C2-C3-C4 -138°; C2 on C3 equatorial; Br8 on C7 equatorial, 0.103
4: O1-C2-C3-C4 97°; C2 on C3 equatorial; Br8 on C7 equatorial, 0.123
5: O1-C2-C3-C4 21°; C2 on C3 axial; Br8 on C7 axial, 0.141

### O=C[C@H]1CCC[C@H](C(F)(F)F)N1

1: O1-C2-C3-C4 -132°; C6-C7-C8-F9 65°; C2 on C3 axial; C8 on C7 equatorial, 0.000
2: O1-C2-C3-C4 17°; C6-C7-C8-F9 172°; C2 on C3 axial; C8 on C7 equatorial, 0.058
3: O1-C2-C3-C4 -117°; C6-C7-C8-F9 173°; C2 on C3 axial; C8 on C7 equatorial, 0.131
4: O1-C2-C3-C4 11°; C6-C7-C8-F9 -65°; C2 on C3 equatorial; C8 on C7 axial, 0.163
5: O1-C2-C3-C4 -125°; C6-C7-C8-F9 -59°, 0.220

### O=C[C@H]1CCC[C@@H](C(F)(F)F)N1

1: O1-C2-C3-C4 97°; C6-C7-C8-F9 57°; C2 on C3 equatorial; C8 on C7 equatorial, 0.000
2: O1-C2-C3-C4 -152°; C6-C7-C8-F9 57°; C2 on C3 axial; C8 on C7 axial, 0.150
3: O1-C2-C3-C4 -136°; C6-C7-C8-F9 174°, 0.184
4: O1-C2-C3-C4 -122°; C6-C7-C8-F9 -174°; hydrogen bond N12-H···O1 2.23 Å, 0.235
5: O1-C2-C3-C4 32°; C6-C7-C8-F9 -180°, 0.251

### O=C[C@H]1CCC[C@@H](C2CC2)N1

1: O1-C2-C3-C4 -138°; C6-C7-C8-C9 -86°; C2 on C3 equatorial; C8 on C7 equatorial, 0.000
2: O1-C2-C3-C4 101°; C6-C7-C8-C9 -85°; C2 on C3 equatorial; C8 on C7 equatorial, 0.022
3: O1-C2-C3-C4 -138°; C6-C7-C8-C9 150°; C2 on C3 equatorial; C8 on C7 equatorial, 0.065
4: O1-C2-C3-C4 -137°; C6-C7-C8-C9 49°; C2 on C3 equatorial; C8 on C7 equatorial, 0.109
5: O1-C2-C3-C4 36°; C6-C7-C8-C9 75°; C2 on C3 equatorial; C8 on C7 equatorial, 0.120